Conformers, calculated (isolated molecules, atoms numbered as in the SMILES, hydrogens last, ±0.4 kJ/mol)

C=C[C@H](B(O)O)c1ncsc1S(=O)(=O)CC

| conformer | shape | energy above the lowest (kJ/mol) |
| --- | --- | --- |
| 1 | C1-C2-C3-B4 16°; C2-C3-B4-O5 -89°; C3-B4-O5-H21 -5°; C3-B4-O6-H22 -177°; C2-C3-C7-N8 83°; hydrogen bond O5-H···N8 1.95 Å | 0.0 |
| 2 | C1-C2-C3-B4 -118°; C2-C3-B4-O5 -89°; C3-B4-O5-H21 -1°; C3-B4-O6-H22 -2°; C2-C3-C7-N8 71°; hydrogen bond O5-H···N8 2.00 Å | 5.7 |
| 3 | C1-C2-C3-B4 145°; C2-C3-B4-O5 -168°; C3-B4-O5-H21 178°; C3-B4-O6-H22 178°; C2-C3-C7-N8 -107° | 18.2 |
| 4 | C1-C2-C3-B4 -100°; C2-C3-B4-O5 -102°; C3-B4-O5-H21 -179°; C3-B4-O6-H22 -180°; C2-C3-C7-N8 17° | 22.2 |
| 5 | C1-C2-C3-B4 -6°; C2-C3-B4-O5 167°; C3-B4-O5-H21 170°; C3-B4-O6-H22 -177°; C2-C3-C7-N8 -84° | 33.2 |

O=S(=O)(N[C@H]1C[C@]23CCO[C@H]2NC[C@@H]3O1)c1cnc[nH]1

| conformer | shape | energy above the lowest (kJ/mol) |
| --- | --- | --- |
| 1 | O1-S2-N4-C5 -51°; S2-N4-C5-C6 161°; O1-S2-C16-C17 -162° | 0.0 |
| 2 | O1-S2-N4-C5 -64°; S2-N4-C5-C6 156°; O1-S2-C16-C17 25° | 0.8 |
| 3 | O1-S2-N4-C5 -51°; S2-N4-C5-C6 161°; O1-S2-C16-C17 -159° | 1.7 |
| 4 | O1-S2-N4-C5 174°; S2-N4-C5-C6 159°; O1-S2-C16-C17 -27° | 1.8 |
| 5 | O1-S2-N4-C5 -157°; S2-N4-C5-C6 -180°; O1-S2-C16-C17 164° | 6.0 |

O=S(=O)(N[C@H]1C[C@]23CCO[C@@H]2NC[C@@H]3O1)c1cnc[nH]1

| conformer | shape | energy above the lowest (kJ/mol) |
| --- | --- | --- |
| 1 | O1-S2-N4-C5 -175°; S2-N4-C5-C6 168°; O1-S2-C16-C17 -27° | 0.0 |
| 2 | O1-S2-N4-C5 14°; S2-N4-C5-C6 77°; O1-S2-C16-C17 -17° | 2.9 |
| 3 | O1-S2-N4-C5 167°; S2-N4-C5-C6 79°; O1-S2-C16-C17 -40° | 4.5 |
| 4 | O1-S2-N4-C5 171°; S2-N4-C5-C6 79°; O1-S2-C16-C17 162° | 8.5 |
| 5 | O1-S2-N4-C5 176°; S2-N4-C5-C6 96°; O1-S2-C16-C17 162° | 11.2 |

O=S(=O)(N[C@H]1C[C@@]23CCO[C@H]2NC[C@H]3O1)c1cnc[nH]1

| conformer | shape | energy above the lowest (kJ/mol) |
| --- | --- | --- |
| 1 | O1-S2-N4-C5 -166°; S2-N4-C5-C6 173°; O1-S2-C16-C17 -4°; hydrogen bond N4-H···N12 2.16 Å; hydrogen bond N20-H···O15 2.25 Å | 0.0 |
| 2 | O1-S2-N4-C5 -36°; S2-N4-C5-C6 172°; O1-S2-C16-C17 41°; hydrogen bond N4-H···N12 2.13 Å | 7.2 |
| 3 | O1-S2-N4-C5 53°; S2-N4-C5-C6 98°; O1-S2-C16-C17 -25°; hydrogen bond N4-H···N12 2.08 Å | 15.9 |
| 4 | O1-S2-N4-C5 -162°; S2-N4-C5-C6 166°; O1-S2-C16-C17 17°; hydrogen bond N20-H···O15 1.97 Å | 16.3 |
| 5 | O1-S2-N4-C5 -162°; S2-N4-C5-C6 166°; O1-S2-C16-C17 16°; hydrogen bond N20-H···O15 1.99 Å | 23.2 |